Isomers of C12H12N6O3S, computed (isolated molecules, 298.15 K, from a machine-learned potential, ±0.9 kcal/mol)

| isomer | relative enthalpy (kcal/mol) |
| --- | --- |
| NCc1nc(S(=O)(=O)Nc2ncc3ccc(O)cc3n2)c[nH]1 | 0.0 |
| C[C@@H]1CS[C@H](N(C(=O)c2cncnc2)C(=O)c2nnon2)C1 | 68.5 |
| Cc1ccccc1NS(=O)(=O)c1noc2nnnc(CN)c12 | 90.5 |